Isomers of C13H19ClO3S (calculated, isolated molecules, 298.15 K, ±0.012 eV)

isomer: enthalpy above the lowest of these (eV)
- CCO[C@]12CS[C@]13C[C@@H](Cl)C[C@H]3C[C@H](C(C)=O)O2: 0.244
- CCO[C@]12CS[C@]13C[C@H](Cl)C[C@H]3C[C@H](C(C)=O)O2: 0.226
- CCO[C@]12CS[C@]13C[C@H](Cl)C[C@@H]3C[C@H](C(C)=O)O2: 0.065
- CCO[C@]12CS[C@]13C[C@H](Cl)C[C@@H]3C[C@@H](C(C)=O)O2: 0.000